Isomers (computed, isolated molecules, 298.15 K, machine-learned potential, ±1.4 kJ/mol):

**C11H19BrN2O4S**

isomer                                                relative enthalpy (kJ/mol)
CS[C@@H]1C[C@H](C(=O)O[C@H](/C=N\O)CO)[C@H](NCBr)C1   8
CS[C@@H]1C[C@@H](NCBr)[C@H](C(=O)O[C@H](/C=N/O)CO)C1  8
CS[C@@H]1C[C@H](C(=O)O[C@H](/C=N/O)CO)[C@H](NCBr)C1   5
CS[C@@H]1C[C@H](C(=O)O[C@@H](/C=N/O)CO)[C@H](NCBr)C1  0

**C16H21N5O2**

isomer                                                    relative enthalpy (kJ/mol)
CC(=O)N1CC[C@H]2[C@@H](NC(=O)c3cnc4c(n3)CCNC4)C[C@@H]21   115
CC(=O)N1CC[C@@H]2[C@@H](NC(=O)c3cnc4c(n3)CCNC4)C[C@H]21   104
CC(=O)N1CC[C@@H]2[C@H](NC(=O)c3cnc4c(n3)CCNC4)C[C@@H]21   3
CC(=O)N1CC[C@@H]2[C@@H](NC(=O)c3cnc4c(n3)CCNC4)C[C@@H]21  0

**C8H13NO3**

isomer                           relative enthalpy (kJ/mol)
CO[C@@H]1CC[C@@H](NC(C)=O)C1=O   79
COC(=O)[C@@H]1CC[C@@H](CN)C1=O   55
CC(=O)N[C@@H]1CO[C@H](C(C)=O)C1  52
CC(=O)O[C@@H]1CC[C@@H](CN)C1=O   47
CC(=O)N[C@@H]1C[C@H](C(C)=O)CO1  40
NC[C@@H]1CC[C@@H](CC(=O)O)C1=O   0